Calculated electron affinities of radicals (gas phase, 298.15 K, ±0.02 eV)

radical: anion; electron affinity (eV)
- [CH2]C(=O)CCC(C)Br: [CH2-]C(=O)CCC(C)Br; 2.111
- CC(=O)[CH]CC(C)Br: CC(=O)[CH-]CC(C)Br; 2.150